# Enthalpies of isomers, calculated (isolated molecules, 298.15 K)

## C7H11NO (±0.19 kcal/mol)

| isomer | enthalpy above the lowest of these (kcal/mol) |
| --- | --- |
| CO[C@@H]1C=C[C@@H](N)C=C1 | 0.0 |
| CO[C@@H]1C=C[C@H](N)C=C1 | 0.1 |

## C9H8ClNO3 (±0.6 kcal/mol)

| isomer | enthalpy above the lowest of these (kcal/mol) |
| --- | --- |
| O=C(CCl)O/N=C\Oc1ccccc1 | 11.8 |
| O=C(CO)O/N=C/c1ccc(Cl)cc1 | 0.0 |

## C13H15N5O2 (±0.3 kcal/mol)

| isomer | enthalpy above the lowest of these (kcal/mol) |
| --- | --- |
| O=C(c1cncc2ocnc12)N1CN[C@H]2NCCC[C@@H]21 | 2.2 |
| O=C(c1cncc2ocnc12)N1CN[C@H]2NCCC[C@H]21 | 0.0 |

## C17H26N2O (±0.3 kcal/mol)

| isomer | enthalpy above the lowest of these (kcal/mol) |
| --- | --- |
| c1ccc(C[C@H]2CCCCC[C@H]3OCCCN[C@@H]23)nc1 | 2.1 |
| c1ccc(C[C@H]2CCCCC[C@@H]3OCCCN[C@@H]23)nc1 | 0.6 |
| c1ccc(C[C@H]2CCCCC[C@H]3OCCCN[C@H]23)nc1 | 0.0 |
| c1ccc(C[C@H]2CCCCC[C@@H]3OCCCN[C@H]23)nc1 | 2.4 |